# Effects of one substituent, calculated (gas phase, 298.15 K, from a machine-learned potential, ±0.02 eV)

## Bond dissociation enthalpy

| substituent | molecule | product | bond dissociation enthalpy (eV) |
| --- | --- | --- | --- |
| dimethylamino | CN(C)c1cccc(S)c1 | CN(C)c1[c]ccc(S)c1 + [H] | 4.851 |
| carboxy | O=C(O)c1cccc(S)c1 | O=C(O)c1[c]ccc(S)c1 + [H] | 4.968 |
| acetoxy | CC(=O)Oc1cccc(S)c1 | CC(=O)Oc1[c]ccc(S)c1 + [H] | 4.956 |
| aminomethyl | NCc1cccc(S)c1 | NCc1[c]ccc(S)c1 + [H] | 4.907 |
| amino | Nc1cccc(S)c1 | Nc1[c]ccc(S)c1 + [H] | 4.939 |
| hydroxymethyl | OCc1cccc(S)c1 | OCc1[c]ccc(S)c1 + [H] | 4.918 |
| methoxy | COc1cccc(S)c1 | COc1[c]ccc(S)c1 + [H] | 4.914 |
| tert-butyl | CC(C)(C)c1cccc(S)c1 | CC(C)(C)c1[c]ccc(S)c1 + [H] | 4.857 |

| substituent | molecule | product | bond dissociation enthalpy (eV) |
| --- | --- | --- | --- |
| dimethylamino | CCCC(C)CN(C)C | CCC[CH]CN(C)C + [CH3] | 3.803 |
| benzyl | CCCC(C)CCc1ccccc1 | CCC[CH]CCc1ccccc1 + [CH3] | 3.803 |
| bromo | CCCC(C)CBr | CCC[CH]CBr + [CH3] | 3.709 |
| isopropyl | CCCC(C)CC(C)C | CCC[CH]CC(C)C + [CH3] | 3.792 |
| methoxy | CCCC(C)COC | CCC[CH]COC + [CH3] | 3.859 |
| hydroxymethyl | CCCC(C)CCO | CCC[CH]CCO + [CH3] | 3.788 |
| tert-butyl | CCCC(C)CC(C)(C)C | CCC[CH]CC(C)(C)C + [CH3] | 3.707 |
| ethyl | CCCC(C)CCC | CCC[CH]CCC + [CH3] | 3.784 |

## Deprotonation enthalpy

| substituent | molecule | product | deprotonation enthalpy (eV) |
| --- | --- | --- | --- |
| nitro | CCSC[N+](=O)[O-] | CCS[CH-][N+](=O)[O-] | 15.000 |
| methylsulfonyl | CCSCS(C)(=O)=O | CCS[CH-]S(C)(=O)=O | 15.364 |
| formyl | CCSCC=O | CCS[CH-]C=O | 15.277 |
| cyano | CCSCC#N | CCS[CH-]C#N | 15.475 |
| acetyl | CCSCC(C)=O | CCS[CH-]C(C)=O | 15.445 |
| carboxy | CCSCC(=O)O | CCS[CH-]C(=O)O | 15.371 |
| methoxycarbonyl | CCSCC(=O)OC | CCS[CH-]C(=O)OC | 15.556 |
| carbamoyl | CCSCC(N)=O | CCS[CH-]C(N)=O | 15.676 |